**Calculated deprotonation enthalpies of C=CC(c1nc(N)ns1)n1ccc([Si](C)(C)C[N+](=O)[O-])n1 (gas phase, 298.15 K, ±0.03 eV)**

ion formed: atom; deprotonation enthalpy (eV)
C=CC(c1nc(N)ns1)n1ccc([Si](C)(C)[CH-][N+](=O)[O-])n1: C; 14.860
C=CC(c1nc([NH-])ns1)n1ccc([Si](C)(C)C[N+](=O)[O-])n1: N; 15.177